Isomers of C16H23N3O2 (calculated, gas phase, 298.15 K, machine-learned potential, ±0.013 eV):

isomer: enthalpy above the lowest of these (eV)
- c1ncc2c(n1)C[C@@H]1CCNCC[C@@]1(COC1CCC1)O2: 0.000
- c1ncc2c(n1)C[C@@H]1CCNCC[C@]1(COC1CCC1)O2: 0.066